Calculated reaction energies (isolated molecules, 298.15 K, ±0.03 eV)

reaction                                                                                         type                                             heat of reaction (eV)  ΔG (eV)
CC(C)(C)n1cccc1 + chlorine, ClCl ⇌ CC(C)(C)n1ccc(Cl)c1 + hydrogen chloride, Cl                   chlorination of the aromatic ring                -1.208                 -1.191
CC(C)(C)n1cccc1 + chlorine, ClCl ⇌ CC(C)(C)n1cccc1Cl + hydrogen chloride, Cl                     chlorination of the aromatic ring                -1.093                 -1.059
CC(C)(C)n1cccc1 + chlorine, ClCl ⇌ CC(C)(CCl)n1cccc1 + hydrogen chloride, Cl                     chlorination of a saturated carbon               -1.207                 -1.185
CC(C)(C)n1cccc1 + methane, C ⇌ ethane, CC + CC(C)n1cccc1                                         exchange of groups with methane                  0.202                  0.132
CC(C)(C)n1cccc1 + nitric acid, O[N+](=O)[O-] ⇌ CC(C)(C)n1ccc([N+](=O)[O-])c1 + water, O          nitration of the aromatic ring with nitric acid  -1.413                 -1.348
CC(C)(C)n1cccc1 + nitric acid, O[N+](=O)[O-] ⇌ CC(C)(C)n1cccc1[N+](=O)[O-] + water, O            nitration of the aromatic ring with nitric acid  -1.060                 -0.969
CC(C)n1cccc1 + chlorine, ClCl ⇌ CC(C)n1ccc(Cl)c1 + hydrogen chloride, Cl                         chlorination of the aromatic ring                -1.204                 -1.188
CC(C)n1cccc1 + chlorine, ClCl ⇌ CC(C)(Cl)n1cccc1 + hydrogen chloride, Cl                         chlorination of a saturated carbon               -1.322                 -1.273
CC(C)n1cccc1 + nitric acid, O[N+](=O)[O-] ⇌ CC(C)n1ccc([N+](=O)[O-])c1 + water, O                nitration of the aromatic ring with nitric acid  -1.396                 -1.335
CC(C)n1cccc1 + chlorine, ClCl ⇌ CC(C)n1cccc1Cl + hydrogen chloride, Cl                           chlorination of the aromatic ring                -1.187                 -1.163
CC(C)n1cccc1 + nitric acid, O[N+](=O)[O-] ⇌ CC(C)n1cccc1[N+](=O)[O-] + water, O                  nitration of the aromatic ring with nitric acid  -1.248                 -1.159
CC(C)n1cccc1 + chlorine, ClCl ⇌ CC(CCl)n1cccc1 + hydrogen chloride, Cl                           chlorination of a saturated carbon               -1.207                 -1.189
CC(C)n1cccc1 + methane, C ⇌ ethane, CC + CCn1cccc1                                               exchange of groups with methane                  0.223                  0.169
CN(C)n1cccc1 + chlorine, ClCl ⇌ CN(C)n1ccc(Cl)c1 + hydrogen chloride, Cl                         chlorination of the aromatic ring                -1.198                 -1.183
CN(C)n1cccc1 + chlorine, ClCl ⇌ CN(C)n1cccc1Cl + hydrogen chloride, Cl                           chlorination of the aromatic ring                -1.137                 -1.119
CN(C)n1cccc1 + nitric acid, O[N+](=O)[O-] ⇌ CN(C)n1cccc1[N+](=O)[O-] + water, O                  nitration of the aromatic ring with nitric acid  -1.157                 -1.078
CN(C)n1cccc1 + nitric acid, O[N+](=O)[O-] ⇌ CN(C)n1ccc([N+](=O)[O-])c1 + water, O                nitration of the aromatic ring with nitric acid  -1.377                 -1.316
CN(C)n1cccc1 + chlorine, ClCl ⇌ CN(CCl)n1cccc1 + hydrogen chloride, Cl                           chlorination of a saturated carbon               -1.385                 -1.360
CP(C)n1cccc1 + nitric acid, O[N+](=O)[O-] ⇌ CP(C)n1ccc([N+](=O)[O-])c1 + water, O                nitration of the aromatic ring with nitric acid  -1.354                 -1.292
CP(C)n1cccc1 + chlorine, ClCl ⇌ CP(C)n1cccc1Cl + hydrogen chloride, Cl                           chlorination of the aromatic ring                -1.136                 -1.106
CP(C)n1cccc1 + nitric acid, O[N+](=O)[O-] ⇌ CP(C)n1cccc1[N+](=O)[O-] + water, O                  nitration of the aromatic ring with nitric acid  -1.200                 -1.100
CP(C)n1cccc1 + chlorine, ClCl ⇌ CP(C)n1ccc(Cl)c1 + hydrogen chloride, Cl                         chlorination of the aromatic ring                -1.203                 -1.185
CP(C)n1cccc1 + chlorine, ClCl ⇌ CP(CCl)n1cccc1 + hydrogen chloride, Cl                           chlorination of a saturated carbon               -1.106                 -1.074
CS(=O)n1cccc1 + nitric acid, O[N+](=O)[O-] ⇌ CS(=O)n1cccc1[N+](=O)[O-] + water, O                nitration of the aromatic ring with nitric acid  -1.269                 -1.178
CS(=O)n1cccc1 + chlorine, ClCl ⇌ CS(=O)n1ccc(Cl)c1 + hydrogen chloride, Cl                       chlorination of the aromatic ring                -1.166                 -1.150
CS(=O)n1cccc1 + nitric acid, O[N+](=O)[O-] ⇌ CS(=O)n1ccc([N+](=O)[O-])c1 + water, O              nitration of the aromatic ring with nitric acid  -1.271                 -1.209
CS(=O)n1cccc1 + chlorine, ClCl ⇌ CS(=O)n1cccc1Cl + hydrogen chloride, Cl                         chlorination of the aromatic ring                -1.119                 -1.097
CS(=O)n1cccc1 + chlorine, ClCl ⇌ O=S(CCl)n1cccc1 + hydrogen chloride, Cl                         chlorination of a saturated carbon               -1.066                 -1.039
Cc1ccc(-n2cccc2)cc1 + nitric acid, O[N+](=O)[O-] ⇌ Cc1ccc(-n2cccc2)cc1[N+](=O)[O-] + water, O    nitration of the aromatic ring with nitric acid  -1.214                 -1.117
Cc1ccc(-n2cccc2)cc1 + chlorine, ClCl ⇌ Cc1ccc(-n2cccc2)c(Cl)c1 + hydrogen chloride, Cl           chlorination of the aromatic ring                -1.159                 -1.137
Cc1ccc(-n2cccc2)cc1 + chlorine, ClCl ⇌ Cc1ccc(-n2cccc2)cc1Cl + hydrogen chloride, Cl             chlorination of the aromatic ring                -1.296                 -1.248
Cc1ccc(-n2cccc2)cc1 + nitric acid, O[N+](=O)[O-] ⇌ Cc1ccc(-n2cccc2)c([N+](=O)[O-])c1 + water, O  nitration of the aromatic ring with nitric acid  -1.038                 -0.984
ClCn1cccc1 + chlorine, ClCl ⇌ ClC(Cl)n1cccc1 + hydrogen chloride, Cl                             chlorination of a saturated carbon               -1.066                 -1.037
ClCn1cccc1 + nitric acid, O[N+](=O)[O-] ⇌ O=[N+]([O-])c1cccn1CCl + water, O                      nitration of the aromatic ring with nitric acid  -1.184                 -1.110
ClCn1cccc1 + water, O ⇌ OCn1cccc1 + hydrogen chloride, Cl                                        exchange of chlorine for hydroxyl                0.102                  0.122
ClCn1cccc1 + chlorine, ClCl ⇌ ClCn1ccc(Cl)c1 + hydrogen chloride, Cl                             chlorination of the aromatic ring                -1.167                 -1.150
ClCn1cccc1 + chlorine, ClCl ⇌ ClCn1cccc1Cl + hydrogen chloride, Cl                               chlorination of the aromatic ring                -1.168                 -1.143
ClCn1cccc1 + nitric acid, O[N+](=O)[O-] ⇌ O=[N+]([O-])c1ccn(CCl)c1 + water, O                    nitration of the aromatic ring with nitric acid  -1.294                 -1.234
Cln1cccc1 + nitric acid, O[N+](=O)[O-] ⇌ O=[N+]([O-])c1cccn1Cl + water, O                        nitration of the aromatic ring with nitric acid  -1.026                 -0.983
Cln1cccc1 + nitric acid, O[N+](=O)[O-] ⇌ O=[N+]([O-])c1ccn(Cl)c1 + water, O                      nitration of the aromatic ring with nitric acid  -1.275                 -1.233
Cln1cccc1 + chlorine, ClCl ⇌ Clc1cccn1Cl + hydrogen chloride, Cl                                 chlorination of the aromatic ring                -1.105                 -1.106
Cln1cccc1 + chlorine, ClCl ⇌ Clc1ccn(Cl)c1 + hydrogen chloride, Cl                               chlorination of the aromatic ring                -1.147                 -1.150
FC(F)(F)On1cccc1 + nitric acid, O[N+](=O)[O-] ⇌ O=[N+]([O-])c1ccn(OC(F)(F)F)c1 + water, O        nitration of the aromatic ring with nitric acid  -1.249                 -1.181
FC(F)(F)On1cccc1 + chlorine, ClCl ⇌ FC(F)(F)On1cccc1Cl + hydrogen chloride, Cl                   chlorination of the aromatic ring                -1.073                 -1.047
FC(F)(F)On1cccc1 + chlorine, ClCl ⇌ FC(F)(F)On1ccc(Cl)c1 + hydrogen chloride, Cl                 chlorination of the aromatic ring                -1.135                 -1.116
FC(F)(F)On1cccc1 + nitric acid, O[N+](=O)[O-] ⇌ O=[N+]([O-])c1cccn1OC(F)(F)F + water, O          nitration of the aromatic ring with nitric acid  -0.980                 -0.902
FC(F)n1cccc1 + chlorine, ClCl ⇌ FC(F)n1cccc1Cl + hydrogen chloride, Cl                           chlorination of the aromatic ring                -1.186                 -1.166
FC(F)n1cccc1 + chlorine, ClCl ⇌ FC(F)(Cl)n1cccc1 + hydrogen chloride, Cl                         chlorination of a saturated carbon               -1.209                 -1.172
FC(F)n1cccc1 + chlorine, ClCl ⇌ FC(F)n1ccc(Cl)c1 + hydrogen chloride, Cl                         chlorination of the aromatic ring                -1.157                 -1.138
FC(F)n1cccc1 + nitric acid, O[N+](=O)[O-] ⇌ O=[N+]([O-])c1ccn(C(F)F)c1 + water, O                nitration of the aromatic ring with nitric acid  -1.265                 -1.203
FC(F)n1cccc1 + nitric acid, O[N+](=O)[O-] ⇌ O=[N+]([O-])c1cccn1C(F)F + water, O                  nitration of the aromatic ring with nitric acid  -1.198                 -1.126
FCn1cccc1 + chlorine, ClCl ⇌ FCn1cccc1Cl + hydrogen chloride, Cl                                 chlorination of the aromatic ring                -1.156                 -1.136
FCn1cccc1 + nitric acid, O[N+](=O)[O-] ⇌ O=[N+]([O-])c1cccn1CF + water, O                        nitration of the aromatic ring with nitric acid  -1.120                 -1.044
FCn1cccc1 + nitric acid, O[N+](=O)[O-] ⇌ O=[N+]([O-])c1ccn(CF)c1 + water, O                      nitration of the aromatic ring with nitric acid  -1.294                 -1.240
FCn1cccc1 + chlorine, ClCl ⇌ FC(Cl)n1cccc1 + hydrogen chloride, Cl                               chlorination of a saturated carbon               -1.206                 -1.181
FCn1cccc1 + chlorine, ClCl ⇌ FCn1ccc(Cl)c1 + hydrogen chloride, Cl                               chlorination of the aromatic ring                -1.168                 -1.153